Enthalpies of isomers, calculated (gas phase, 298.15 K)

**C6H13ClOSi (±0.19 kcal/mol)**

isomer,relative enthalpy (kcal/mol)
C[Si](C)(C)[C@H]1O[C@@H]1CCl,0.0
C[Si](C)(C)[C@H]1O[C@H]1CCl,1.5

**C11H10O2 (±0.2 kcal/mol)**

isomer,relative enthalpy (kcal/mol)
C#C[C@H](C=C)O/C=C/c1ccco1,0.0
C#C[C@H](C=C)O/C=C\c1ccco1,0.4

**C14H19N5S2 (±0.3 kcal/mol)**

isomer,relative enthalpy (kcal/mol)
c1cc2[nH]nnc2c(CCC[C@]23NCS[C@H]2CCCS3)n1,0.0
c1cc2[nH]nnc2c(CCC[C@]23NCS[C@@H]2CCCS3)n1,1.8

**C12H20NO2P (±0.3 kcal/mol)**

isomer,relative enthalpy (kcal/mol)
C#C[C@]1(P(C)C)NCCO[C@@H]2OCCC[C@@H]21,0.0
C#C[C@]1(P(C)C)NCCO[C@H]2OCCC[C@H]21,0.5
C#C[C@]1(P(C)C)NCCO[C@H]2OCCC[C@@H]21,2.5
C#C[C@]1(P(C)C)NCCO[C@@H]2OCCC[C@H]21,5.1

**C16H16N2 (±0.3 kcal/mol)**

isomer,relative enthalpy (kcal/mol)
Nc1ccc(/C=C/[C@H]2C[C@@H]2c2ccncc2)cc1,0.0
Nc1ccc(/C=C\[C@H]2C[C@@H]2c2ccncc2)cc1,0.6
Nc1ccc(/C=C/[C@H]2C[C@H]2c2ccncc2)cc1,1.1
Nc1ccc(/C=C\[C@H]2C[C@H]2c2ccncc2)cc1,1.6

**C10H9NS (±0.5 kcal/mol)**

isomer,relative enthalpy (kcal/mol)
CSc1ccnc2ccccc12,0.0
Nc1cccc(-c2cccs2)c1,1.4
C=C[C@H](SC#N)c1ccccc1,28.4
CC#C/C=C\C=N\c1cccs1,66.0

**C5H10O4S (±0.5 kcal/mol)**

isomer,relative enthalpy (kcal/mol)
CCC(=O)COS(C)(=O)=O,0.0
CS(=O)(=O)[C@H]1CO[C@@H](O)C1,2.8
C[S@](=O)CC(=O)CC(O)O,6.8
CS(=O)(=O)C1COCOC1,14.4
COCOC(=O)C[S@](C)=O,17.2

**C13H21ClN6 (±0.9 kcal/mol)**

isomer,relative enthalpy (kcal/mol)
Cl[C@H]1CNCC[C@H](Cc2ncncn2)[C@@H]2NCNC[C@H]21,0.0
Cl/C(=C/N1CNCCC[C@H]2CCCC[C@@H]21)n1cnnn1,41.8